Calculated bond lengths and angles (isolated molecules, atoms numbered as in the SMILES, hydrogens last)

**CC(=O)C/C=C(/C)C1CC1**

| bond | length (Å) |
| --- | --- |
| C1-C2 | 1.508 |
| C2=O3 | 1.211 |
| C2-C4 | 1.520 |
| C4-C5 | 1.504 |
| C5=C6 | 1.342 |
| C6-C7 | 1.503 |
| C6-C8 | 1.483 |
| C8-C9 | 1.512 |
| C9-C10 | 1.497 |
| C10-C8 | 1.511 |
| C1-H11 | 1.091 |
| C1-H12 | 1.085 |
| C1-H13 | 1.090 |
| C4-H14 | 1.088 |
| C4-H15 | 1.089 |
| C5-H16 | 1.084 |
| C7-H17 | 1.087 |
| C7-H18 | 1.091 |
| C7-H19 | 1.091 |
| C8-H20 | 1.079 |
| C9-H21 | 1.079 |
| C9-H22 | 1.079 |
| C10-H23 | 1.079 |
| C10-H24 | 1.079 |

| angle | value (degrees) |
| --- | --- |
| C1-C2-O3 | 122.2 |
| C1-C2-C4 | 116.3 |
| O3-C2-C4 | 121.5 |
| C2-C4-C5 | 109.4 |
| C4-C5-C6 | 127.3 |
| C5-C6-C7 | 119.6 |
| C5-C6-C8 | 122.8 |
| C7-C6-C8 | 117.6 |
| C6-C8-C9 | 121.0 |
| C6-C8-C10 | 121.3 |
| C9-C8-C10 | 59.3 |
| C8-C9-C10 | 60.3 |
| C9-C10-C8 | 60.4 |

**CC(=O)C/C=C(\C)C1CC1**

| bond | length (Å) |
| --- | --- |
| C1-C2 | 1.507 |
| C2=O3 | 1.212 |
| C2-C4 | 1.519 |
| C4-C5 | 1.509 |
| C5=C6 | 1.339 |
| C6-C7 | 1.501 |
| C6-C8 | 1.488 |
| C8-C9 | 1.509 |
| C9-C10 | 1.505 |
| C10-C8 | 1.498 |
| C1-H11 | 1.090 |
| C1-H12 | 1.085 |
| C1-H13 | 1.091 |
| C4-H14 | 1.091 |
| C4-H15 | 1.088 |
| C5-H16 | 1.083 |
| C7-H17 | 1.092 |
| C7-H18 | 1.092 |
| C7-H19 | 1.086 |
| C8-H20 | 1.084 |
| C9-H21 | 1.079 |
| C9-H22 | 1.080 |
| C10-H23 | 1.079 |
| C10-H24 | 1.079 |

| angle | value (degrees) |
| --- | --- |
| C1-C2-O3 | 122.0 |
| C1-C2-C4 | 116.6 |
| O3-C2-C4 | 121.3 |
| C2-C4-C5 | 111.1 |
| C4-C5-C6 | 124.8 |
| C5-C6-C7 | 123.8 |
| C5-C6-C8 | 121.8 |
| C7-C6-C8 | 114.4 |
| C6-C8-C9 | 119.2 |
| C6-C8-C10 | 122.6 |
| C9-C8-C10 | 60.1 |
| C8-C9-C10 | 59.6 |
| C9-C10-C8 | 60.3 |